Tautomers, calculated (gas phase, 298.15 K, from a machine-learned potential, ±0.02 eV)

tautomer A: tautomer B, ΔH (A to B) (eV), ΔG (A to B) (eV), B at equilibrium (%)
C=C(O)c1nc(C(=O)OC)co1: COC(=O)c1coc(C(C)=O)n1, -0.307, -0.347, >99
COC(=O)c1coc(C(=N)O)n1: COC(=O)c1coc(C(N)=O)n1, -0.552, -0.578, >99
C=C(O)Oc1nc(C(=O)OC)co1: COC(=O)c1coc(OC(C)=O)n1, -0.920, -0.958, >99
COC(=O)c1coc(=S)[nH]1: COC(=O)c1coc(S)n1, 0.164, 0.144, <1
COC(=O)C1=NC(=O)CO1: COC(=O)c1nc(O)co1, 0.082, 0.086, 3
C=C(O)Oc1coc(C(=O)OC)n1: COC(=O)c1nc(OC(C)=O)co1, -1.122, -1.150, >99
C=C(O)c1nc(OC)co1: COc1coc(C(C)=O)n1, -0.331, -0.388, >99
C=C1NC(OC)=CO1: COc1coc(C)n1, -1.161, -1.197, >99